**Calculated enthalpies of isomers of C5H7NO (gas phase, 298.15 K, ±0.014 eV)**

isomer: enthalpy above the lowest of these (eV)
C#CC[C@H]1C[N@]1O: 3.191
ON1C=CC=CC1: 1.419
[C-]#[N+]CCC(C)=O: 0.000